Calculated positions (Å), a relaxed molecule. Atoms in the order of the SMILES, hydrogens last

20
C7H10N2O
C -2.286 0.794 -0.262
C -1.400 1.180 0.458
C -0.307 1.668 1.300
C 0.958 1.967 0.494
C 1.561 0.755 -0.180
O 2.092 0.803 -1.265
N 1.585 -0.390 0.632
C 1.021 -1.470 0.271
C 0.205 -1.713 -0.966
N -0.980 -2.479 -0.594
H -3.078 0.476 -0.894
H -0.087 0.929 2.070
H -0.633 2.576 1.807
H 0.769 2.709 -0.278
H 1.720 2.364 1.168
H 1.115 -2.329 0.932
H 0.002 -0.773 -1.480
H 0.816 -2.327 -1.633
H -1.414 -2.877 -1.414
H -1.659 -1.865 -0.165

Bonds of each atom but hydrogen, with their lengths:
C1: C2 1.205, H11 1.062
C2: C1 1.205, C3 1.463
C3: C2 1.463, C4 1.529, H12 1.090, H13 1.090
C4: C3 1.529, C5 1.512, H14 1.087, H15 1.092
C5: C4 1.512, O6 1.209, N7 1.404
O6: C5 1.209
N7: C5 1.404, C8 1.271
C8: N7 1.271, C9 1.502, H16 1.088
C9: C8 1.502, N10 1.459, H17 1.090, H18 1.093
N10: C9 1.459, H19 1.010, H20 1.011

Double bonds: C5=O6, N7=C8
Triple bond: C1#C2

SMILES: C#CCCC(=O)/N=C\CN